Acidities of C#CCC(=O)OCCN, computed (gas phase, 298.15 K, ±2 kJ/mol):

ion formed         atom  deprotonation enthalpy (kJ/mol)
C#C[CH-]C(=O)OCCN  C     1466
[C-]#CCC(=O)OCCN   C     1543
C#CCC(=O)OCC[NH-]  N     1625